## Reaction enthalpies from bond strengths (computed, gas phase, 298.15 K, bond dissociation enthalpies in kcal/mol, from a machine-learned potential, ±0.5 kcal/mol)

N#CCC(=O)NCN + C → CCNC(=O)CC#N + N; broken C-N in N#CCC(=O)NCN 83.3, C-H in C 104.7; formed C-C in CCNC(=O)CC#N 84.3, N-H in N 107.2; ΔH 188.0 - 191.5 = -3.5 kcal/mol